**Geometry and vibrations of CC(C)c1cc(S(C)(=O)=O)no1, C7H11NO3S, computed (gas phase, Å, at the energy minimum)**

Frequencies (harmonic, cm-1): 12, 43, 88, 107, 164, 192, 204, 233, 257, 271, 316, 329, 357, 388, 452, 471, 515, 554, 645, 682, 720, 783, 812, 901, 938, 952, 965, 980, 982, 1004, 1014, 1089, 1143, 1145, 1188, 1199, 1242, 1340, 1357, 1374, 1384, 1403, 1413, 1427, 1453, 1458, 1494, 1498, 1500, 1512, 1523, 1630, 3039, 3041, 3044, 3068, 3117, 3121, 3129, 3136, 3174, 3192, 3293
Zero-point energy: 113.6 kcal/mol
Entropy at 298.15 K (vibrations below 60 cm^-1 counted as 60): 464.1 J/(mol K)
Rotational constants (GHz): 2.014, 0.432, 0.397

23
CC(C)c1cc(S(C)(=O)=O)no1
H -2.76 2.04 -2.44
H 2.26 0.02 3.44
H 1.96 -2.09 1.18
C 0.13 -0.56 -0.54
O -1.42 -0.18 -3.52
C 2.61 -1.23 1.01
C 1.40 0.11 2.77
N -1.02 1.40 -0.42
H 3.47 -1.33 1.66
H 2.96 -1.26 -0.02
C -0.94 0.23 -1.01
H 0.89 1.04 2.99
O -2.74 -1.42 -1.83
S -2.11 -0.21 -2.26
O 0.04 1.40 0.48
C 0.71 0.24 0.39
C 1.87 0.06 1.31
H 0.41 -1.55 -0.86
H -3.73 1.13 -1.23
H 2.54 0.91 1.14
H -4.00 0.86 -2.98
H 0.72 -0.71 2.97
C -3.27 1.11 -2.21